**Calculated isomers (gas phase, 298.15 K)**

C7H10BrN (±0.8 kJ/mol)

isomer,relative enthalpy (kJ/mol)
C#C[C@@]1(C)CN[C@@H](Br)C1,1
C#C[C@@]1(C)CN[C@H](Br)C1,0

C12H16O2S (±1 kJ/mol)

isomer,relative enthalpy (kJ/mol)
CCC/C=C\c1cccc(S(C)(=O)=O)c1,7
CCC/C=C/c1cccc(S(C)(=O)=O)c1,0

C7H5NS (±1.7 kJ/mol)

isomer,relative enthalpy (kJ/mol)
C#Cc1cccnc1S,88
N#C/C=C/c1cccs1,0

C4H9NOS (±1.4 kJ/mol)

isomer,relative enthalpy (kJ/mol)
COC/N=C/CS,131
OCC/N=C/CS,93
CO/C(C)=N/CS,74
CC(=S)OCCN,61
N[C@@H](CS)CC=O,45
CCC(=O)SCN,0

C6H7NO4 (±0.9 kJ/mol)

isomer,relative enthalpy (kJ/mol)
CC(=O)CC(=O)/C=C\[N+](=O)[O-],9
CC(=O)CC(=O)/C=C/[N+](=O)[O-],0

C7H11FN3O2PS (±1 kJ/mol)

isomer,relative enthalpy (kJ/mol)
C[P@@](CF)c1cnnnc1O[C@H](S)CO,2
C[P@@](CF)c1cnnnc1O[C@@H](S)CO,0